**Reaction energies (calculated, gas phase, 298.15 K, ±2 kJ/mol)**

| reaction | reaction enthalpy (kJ/mol) |
| --- | --- |
| CC(O)CN[N+](=O)[O-] + ClCl = O=[N+]([O-])NCC(O)CCl + Cl | -116.8 |
| CC(O)CN[N+](=O)[O-] + ClCl = CC(O)C(Cl)N[N+](=O)[O-] + Cl | -127.9 |
| CC(O)CN[N+](=O)[O-] = CC(=O)CN[N+](=O)[O-] + [H][H] | 66.5 |
| CC(O)CN[N+](=O)[O-] = C=CCN[N+](=O)[O-] + O | 62.3 |
| CC(O)CN[N+](=O)[O-] + C = CC + O=[N+]([O-])NCCO | 29.9 |
| CC(O)CN[N+](=O)[O-] + C = CC(C)O + CN[N+](=O)[O-] | 24.9 |
| CC(O)CN[N+](=O)[O-] = CC=CN[N+](=O)[O-] + O | 48.5 |